Computed isomers (gas phase, 298.15 K)

**C17H21N5OS (±1.4 kJ/mol)**

isomer,enthalpy above the lowest of these (kJ/mol)
CN[C@H]1Cc2c(C)ccc(/C=C(/NO)c3cnccn3)c2SCN1,0
CN[C@H]1Cc2c(C)ccc(/C=C(\NO)c3cnccn3)c2SCN1,5

**C7H6BrNS (±0.8 kJ/mol)**

isomer,enthalpy above the lowest of these (kJ/mol)
Br/N=C/C=C/c1cccs1,0
Br/N=C\C=C\c1cccs1,2
Br/N=C/C=C\c1cccs1,12
Br/N=C\C=C/c1cccs1,16

**C5H9N3O (±1.7 kJ/mol)**

isomer,enthalpy above the lowest of these (kJ/mol)
CCOc1nc[nH]c1N,0
NCc1cnc(CN)o1,9
CN(CO)c1cnc[nH]1,13
Cc1nncn1CCO,23

**C16H24N2 (±1.2 kJ/mol)**

isomer,enthalpy above the lowest of these (kJ/mol)
C[C@H](c1cccnc1)[C@H]1CC[C@H]2[C@@H](CC[C@@H]2N)C1,0
C[C@H](c1cccnc1)[C@H]1CC[C@H]2[C@H](CC[C@H]2N)C1,4
C[C@H](c1cccnc1)[C@H]1CC[C@@H]2[C@H](CC[C@H]2N)C1,7
C[C@H](c1cccnc1)[C@H]1CC[C@@H]2[C@@H](CC[C@H]2N)C1,14

**C15H25N5S (±1.3 kJ/mol)**

isomer,enthalpy above the lowest of these (kJ/mol)
CN[C@]1(N(N)/C=C/[C@H]2CCCc3scnc32)C[C@H](C)CN1,0
CN[C@]1(N(N)/C=C/[C@@H]2CCCc3scnc32)C[C@H](C)CN1,5
CN[C@]1(N(N)/C=C\[C@H]2CCCc3scnc32)C[C@@H](C)CN1,16
CN[C@]1(N(N)/C=C\[C@H]2CCCc3scnc32)C[C@H](C)CN1,20

**C10H10FN5O5S2 (±1.4 kJ/mol)**

isomer,enthalpy above the lowest of these (kJ/mol)
NS(=O)(=O)c1ccnc(O[C@H]2OC[C@H]2COc2nnns2)c1F,0
NS(=O)(=O)c1ccnc(O[C@H]2OC[C@@H]2COc2nnns2)c1F,16

**C8H8F2S (±0.9 kJ/mol)**

isomer,enthalpy above the lowest of these (kJ/mol)
FC(F)[C@H]1C[C@@H]1c1cccs1,0
FC(F)[C@H]1C[C@H]1c1cccs1,1

**C3H3ClN4O (±0.8 kJ/mol)**

isomer,enthalpy above the lowest of these (kJ/mol)
O/N=C\n1ncnc1Cl,0
O/N=C/n1ncnc1Cl,1